# Calculated conformers (isolated molecules, atoms numbered as in the SMILES, hydrogens last, ±0.4 kJ/mol)

## C=CC(C=C)NC(=O)c1ccccc1

conformer: shape | relative energy (kJ/mol)
1: C1-C2-C3-C4 15°; C2-C3-C4-C5 -125°; C2-C3-N6-C7 -144°; C3-N6-C7-O8 5°; N6-C7-C9-C10 -22° | 0.0
2: C1-C2-C3-C4 132°; C2-C3-C4-C5 -136°; C2-C3-N6-C7 -93°; C3-N6-C7-O8 -6°; N6-C7-C9-C10 24° | 1.3
3: C1-C2-C3-C4 -125°; C2-C3-C4-C5 9°; C2-C3-N6-C7 -84°; C3-N6-C7-O8 -8°; N6-C7-C9-C10 21° | 1.7
4: C1-C2-C3-C4 11°; C2-C3-C4-C5 -129°; C2-C3-N6-C7 -88°; C3-N6-C7-O8 -7°; N6-C7-C9-C10 24° | 1.7
5: C1-C2-C3-C4 -125°; C2-C3-C4-C5 -115°; C2-C3-N6-C7 90°; C3-N6-C7-O8 4°; N6-C7-C9-C10 -25° | 3.7

## COC(=O)CCCCCBr

1: C1-O2-C3-O4 0°; O2-C3-C5-C6 166°; C3-C5-C6-C7 -70°; C5-C6-C7-C8 174°; C6-C7-C8-C9 56° | 0.0
2: C1-O2-C3-O4 1°; O2-C3-C5-C6 -171°; C3-C5-C6-C7 70°; C5-C6-C7-C8 179°; C6-C7-C8-C9 180° | 0.6
3: C1-O2-C3-O4 0°; O2-C3-C5-C6 180°; C3-C5-C6-C7 180°; C5-C6-C7-C8 -180°; C6-C7-C8-C9 178° | 1.4
4: C1-O2-C3-O4 0°; O2-C3-C5-C6 -160°; C3-C5-C6-C7 69°; C5-C6-C7-C8 180°; C6-C7-C8-C9 -177° | 1.5
5: C1-O2-C3-O4 3°; O2-C3-C5-C6 109°; C3-C5-C6-C7 -55°; C5-C6-C7-C8 -61°; C6-C7-C8-C9 -178° | 1.7

## C#C[C@H](C=O)/C=C/C#CC

1: C2-C3-C4-O5 137°; C2-C3-C6-C7 7° | 0.0
2: C2-C3-C4-O5 -147°; C2-C3-C6-C7 -5° | 3.4
3: C2-C3-C4-O5 127°; C2-C3-C6-C7 -133° | 5.1
4: C2-C3-C4-O5 -131°; C2-C3-C6-C7 -118° | 6.6
5: C2-C3-C4-O5 -6°; C2-C3-C6-C7 -133° | 8.0

18
C#C[C@H](C=O)/C=C/C#CC conformer 1, 0.0 kJ/mol
C -1.384 -0.613 -3.301
C -0.421 -0.822 -2.608
C 0.721 -1.136 -1.756
C 0.698 -2.625 -1.406
O 1.682 -3.317 -1.408
C 0.735 -0.380 -0.451
C -0.261 0.403 -0.018
C -0.231 1.085 1.231
C -0.237 1.678 2.284
C -0.232 2.386 3.559
H -2.221 -0.416 -3.924
H 1.654 -0.955 -2.290
H -0.292 -3.015 -1.116
H 1.615 -0.531 0.161
H -1.135 0.545 -0.643
H 0.785 2.638 3.854
H -0.669 1.768 4.342
H -0.807 3.307 3.491

18
C#C[C@H](C=O)/C=C/C#CC conformer 2, 3.4 kJ/mol
C -3.381 1.063 -0.742
C -2.637 0.719 0.141
C -1.737 0.355 1.232
C -1.673 1.500 2.247
O -0.688 1.772 2.880
C -0.367 -0.084 0.802
C 0.002 -0.246 -0.473
C 1.309 -0.663 -0.861
C 2.407 -1.011 -1.225
C 3.737 -1.426 -1.659
H -4.035 1.354 -1.527
H -2.208 -0.466 1.791
H -2.619 2.050 2.380
H 0.338 -0.259 1.603
H -0.711 -0.053 -1.266
H 3.676 -2.299 -2.306
H 4.361 -1.678 -0.803
H 4.226 -0.626 -2.212

18
C#C[C@H](C=O)/C=C/C#CC conformer 3, 5.1 kJ/mol
C 1.999 3.317 -1.159
C 1.851 2.348 -0.458
C 1.713 1.133 0.346
C 2.961 0.273 0.156
O 3.625 -0.137 1.071
C 0.508 0.330 -0.067
C -0.368 -0.158 0.820
C -1.499 -0.943 0.458
C -2.469 -1.612 0.187
C -3.633 -2.423 -0.149
H 2.118 4.184 -1.759
H 1.654 1.380 1.406
H 3.208 0.035 -0.893
H 0.380 0.139 -1.125
H -0.228 0.046 1.875
H -3.538 -3.422 0.273
H -3.740 -2.517 -1.228
H -4.542 -1.973 0.247

18
C#C[C@H](C=O)/C=C/C#CC conformer 4, 6.6 kJ/mol
C -2.881 -0.715 2.639
C -2.176 -1.040 1.717
C -1.286 -1.474 0.637
C -0.696 -2.830 1.031
O 0.475 -3.092 0.969
C -0.226 -0.463 0.322
C -0.130 0.130 -0.873
C 0.864 1.096 -1.199
C 1.692 1.921 -1.508
C 2.694 2.917 -1.869
H -3.507 -0.413 3.441
H -1.895 -1.658 -0.255
H -1.438 -3.566 1.384
H 0.477 -0.227 1.111
H -0.840 -0.123 -1.652
H 2.222 3.869 -2.103
H 3.393 3.075 -1.050
H 3.259 2.594 -2.742

## C[P@](CC(F)F)c1cc2ccc(Br)cc2nn1

1: C1-P2-C3-C4 173°; P2-C3-C4-F5 63°; C1-P2-C7-C8 -135° | 0.0
2: C1-P2-C3-C4 -36°; P2-C3-C4-F5 -171°; C1-P2-C7-C8 -135° | 4.2
3: C1-P2-C3-C4 88°; P2-C3-C4-F5 -55°; C1-P2-C7-C8 -124° | 4.2
4: C1-P2-C3-C4 -67°; P2-C3-C4-F5 164°; C1-P2-C7-C8 -155° | 6.2
5: C1-P2-C3-C4 -33°; P2-C3-C4-F5 -59°; C1-P2-C7-C8 -22° | 7.4

## Cc1cc(COc2ccccn2)cc(OC(F)(F)F)c1

1: C3-C4-C5-O6 -77°; C4-C5-O6-C7 -80°; C5-O6-C7-C8 174°; C13-C14-O15-C16 -1°; C14-O15-C16-F17 -60° | 0.0
2: C3-C4-C5-O6 152°; C4-C5-O6-C7 -73°; C5-O6-C7-C8 175°; C13-C14-O15-C16 18°; C14-O15-C16-F17 53° | 0.3
3: C3-C4-C5-O6 -133°; C4-C5-O6-C7 73°; C5-O6-C7-C8 -173°; C13-C14-O15-C16 9°; C14-O15-C16-F17 -65° | 0.5
4: C3-C4-C5-O6 -116°; C4-C5-O6-C7 77°; C5-O6-C7-C8 -173°; C13-C14-O15-C16 180°; C14-O15-C16-F17 -180° | 1.7
5: C3-C4-C5-O6 -135°; C4-C5-O6-C7 -179°; C5-O6-C7-C8 -180°; C13-C14-O15-C16 -3°; C14-O15-C16-F17 -60° | 1.8

## CO[C@H](F)C[Si](C)(C)C

1: C1-O2-C3-F4 -65°; O2-C3-C5-Si6 -57°; C3-C5-Si6-C7 -159° | 0.0
2: C1-O2-C3-F4 -67°; O2-C3-C5-Si6 172°; C3-C5-Si6-C7 42° | 2.6
3: C1-O2-C3-F4 63°; O2-C3-C5-Si6 -60°; C3-C5-Si6-C7 -48° | 8.9
4: C1-O2-C3-F4 69°; O2-C3-C5-Si6 -179°; C3-C5-Si6-C7 42° | 10.6
5: C1-O2-C3-F4 -153°; O2-C3-C5-Si6 56°; C3-C5-Si6-C7 178° | 20.4